Computed forces (±0.009 eV/Å), one bond to hydrogen stretched or pressed. Atoms in the order of the SMILES, hydrogens last

molecule	bond	relaxed length (Å)	length (Å)	force on H, away from its neighbour (eV/Å)	energy above the relaxed shape (eV)
N#CC[C@@H](N)CN	N5–H12	1.011	1.314	-5.329	1.107
CS(=O)(=O)/C=C/OO	C1–H11	1.088	1.196	-2.700	0.162
COCC/C=C/C#N	C1–H10	1.085	1.303	-4.050	0.540
C[Si](C)(C)CNC(=O)CS	C1–H12	1.090	1.418	-4.478	0.992